**Computed conformers of C=C(C)CC(=O)OC(=O)CC(C)C (gas phase, atoms numbered as in the SMILES, hydrogens last, ±0.004 eV)**

conformer	shape	energy above the lowest (eV)
1	C1-C2-C4-C5 -124°; C2-C4-C5-O6 -126°; C4-C5-O7-C8 47°; C5-O7-C8-O9 4°; O7-C8-C10-C11 47°	0.000
2	C1-C2-C4-C5 30°; C2-C4-C5-O6 -126°; C4-C5-O7-C8 28°; C5-O7-C8-O9 14°; O7-C8-C10-C11 83°	0.017
3	C1-C2-C4-C5 108°; C2-C4-C5-O6 89°; C4-C5-O7-C8 165°; C5-O7-C8-O9 140°; O7-C8-C10-C11 -150°	0.026
4	C1-C2-C4-C5 -109°; C2-C4-C5-O6 -17°; C4-C5-O7-C8 43°; C5-O7-C8-O9 11°; O7-C8-C10-C11 -165°	0.049